# Calculated reaction energies (isolated molecules, 298.15 K, ±0.02 to 0.05 eV)

reaction: type; ΔH (eV); Gibbs energy of reaction (eV); log10 K
- COc1c2c(nn1CNc1ccccc1)CCCCC2 + O[N+](=O)[O-] = COc1c2c(nn1CNc1ccc([N+](=O)[O-])cc1)CCCCC2 + O: nitration of the aromatic ring with nitric acid; -1.393; -1.316; 22.2
- COc1c2c(nn1CNc1ccccc1)CCCCC2 + ClCl = COc1c2c(nn1CNc1ccccc1Cl)CCCCC2 + Cl: chlorination of the aromatic ring; -1.223; -1.211; 20.5
- COc1c2c(nn1CNc1ccccc1)CCCCC2 + O[N+](=O)[O-] = COc1c2c(nn1CNc1ccccc1[N+](=O)[O-])CCCCC2 + O: nitration of the aromatic ring with nitric acid; -1.347; -1.274; 21.5
- COc1c2c(nn1CNc1ccccc1)CCCCC2 + ClCl = COc1c2c(nn1CNc1ccccc1)CCC(Cl)CC2 + Cl: chlorination of a saturated carbon; -1.392; -1.348; 22.8
- COc1c2c(nn1CNc1ccccc1)CCCCC2 + ClCl = COc1c2c(nn1CNc1ccccc1)CC(Cl)CCC2 + Cl: chlorination of a saturated carbon; -1.305; -1.270; 21.5
- COc1c2c(nn1CNc1ccccc1)CCCCC2 + ClCl = COc1c2c(nn1CNc1cccc(Cl)c1)CCCCC2 + Cl: chlorination of the aromatic ring; -1.297; -1.264; 21.4
- COC(=O)CS(=O)(=O)NCC(C)C + ClCl = CC(C)CNS(=O)(=O)CC(=O)OCCl + Cl: chlorination of a saturated carbon; -1.098; -1.067; 18.0
- COC(=O)CS(=O)(=O)NCC(C)C + O = CC(C)CNS(=O)(=O)CC(=O)O + CO: hydrolysis of the C(=O)-O bond; 0.259; 0.203; -3.4
- COC(=O)CS(=O)(=O)NCC(C)C + C = CC + CCCNS(=O)(=O)CC(=O)OC: exchange of groups with methane; 0.201; 0.150; -2.5
- COC(=O)CS(=O)(=O)NCC(C)C + C = CC(C)C + CNS(=O)(=O)CC(=O)OC: exchange of groups with methane; 0.212; 0.127; -2.1
- COC(=O)CS(=O)(=O)NCC(C)C + ClCl = COC(=O)C(Cl)S(=O)(=O)NCC(C)C + Cl: chlorination of a saturated carbon; -0.831; -0.802; 13.6
- C=Cc1ccc(C(=O)OC)cc1C(N)=O + ClCl = C=Cc1ccc(C(=O)OC)c(Cl)c1C(N)=O + Cl: chlorination of the aromatic ring; -0.940; -0.922; 15.6
- C=Cc1ccc(C(=O)OC)cc1C(N)=O + C=CC=C = COC(=O)c1ccc(C2CC=CCC2)c(C(N)=O)c1: Diels-Alder reaction with 1,3-butadiene; -1.661; -1.015; 17.2
- C=Cc1ccc(C(=O)OC)cc1C(N)=O + O[N+](=O)[O-] = C=Cc1cc([N+](=O)[O-])c(C(=O)OC)cc1C(N)=O + O: nitration of the aromatic ring with nitric acid; -0.984; -0.921; 15.6
- C=Cc1ccc(C(=O)OC)cc1C(N)=O + BrBr = COC(=O)c1ccc(C(Br)CBr)c(C(N)=O)c1: addition of bromine to the C=C bond; -1.173; -0.647; 10.9
- C=Cc1ccc(C(=O)OC)cc1C(N)=O + C = C=Cc1ccc(C(=O)OC)cc1C + NC=O: exchange of groups with methane; 0.278; 0.168; -2.8
- C=Cc1ccc(C(=O)OC)cc1C(N)=O + C = C=Cc1ccc(C)cc1C(N)=O + COC=O: exchange of groups with methane; 0.419; 0.300; -5.1
- C=Cc1ccc(C(=O)OC)cc1C(N)=O + Cl = COC(=O)c1ccc(CCCl)c(C(N)=O)c1: addition of hydrogen chloride to the C=C bond; -0.638; -0.155; 2.6
- C=Cc1ccc(C(=O)OC)cc1C(N)=O + O = C=Cc1ccc(C(=O)O)cc1C(N)=O + CO: hydrolysis of the C(=O)-O bond; 0.224; 0.173; -2.9
- COC(=O)N1CCC(S)CC1 + O = CO + O=C(O)N1CCC(S)CC1: hydrolysis of the C(=O)-O bond; 0.155; 0.109; -1.8
- COC(=O)N1CCC(S)CC1 + ClCl = O=C(OCCl)N1CCC(S)CC1 + Cl: chlorination of a saturated carbon; -1.222; -1.183; 20.0
- COC(=O)N1CCC(S)CC1 + ClCl = COC(=O)N1CCC(S)(Cl)CC1 + Cl: chlorination of a saturated carbon; -1.302; -1.251; 21.1
- CS(=O)(=O)CC=NCC=O + [H][H] = CS(=O)(=O)CCNCC=O: hydrogenation of the C=N bond; -0.879; -0.507; 8.6
- CS(=O)(=O)CC=NCC=O + C = CC=NCC=O + CS(C)(=O)=O: exchange of groups with methane; 0.116; 0.001; -0.0
- CS(=O)(=O)CC=NCC=O + CN = CN=CCN=CCS(C)(=O)=O + O: imine formation with methylamine; -0.203; -0.157; 2.7
- CS(=O)(=O)CC=NCC=O + ClCl = CS(=O)(=O)C(Cl)C=NCC=O + Cl: chlorination of a saturated carbon; -0.989; -0.961; 16.2
- CS(=O)(=O)CC=NCC=O + NO = CS(=O)(=O)CC=NCC=NO + O: oxime formation; -0.550; -0.469; 7.9
- CS(=O)(=O)CC=NCC=O + O = CS(=O)(=O)CC=NCC(O)O: hydration of the carbonyl group; -0.453; 0.057; -1.0
- CS(=O)(=O)CC=NCC=O + CO = COC(O)CN=CCS(C)(=O)=O: addition of methanol to the carbonyl group; -0.533; 0.018; -0.3
- CS(=O)(=O)CC=NCC=O + C = C=O + CCN=CCS(C)(=O)=O: exchange of groups with methane; 0.384; 0.314; -5.3
- CC(=O)Oc1cnc(CO)cn1 + ClCl = CC(=O)Oc1cnc(CO)c(Cl)n1 + Cl: chlorination of the aromatic ring; -1.306; -1.266; 21.4
- CC(=O)Oc1cnc(CO)cn1 + O[N+](=O)[O-] = CC(=O)Oc1ncc(CO)nc1[N+](=O)[O-] + O: nitration of the aromatic ring with nitric acid; -1.026; -0.943; 15.9
- CC(=O)Oc1cnc(CO)cn1 + ClCl = CC(=O)Oc1ncc(CO)nc1Cl + Cl: chlorination of the aromatic ring; -1.257; -1.229; 20.8
- CC(=O)Oc1cnc(CO)cn1 + O = CC(=O)O + OCc1cnc(O)cn1: hydrolysis of the C(=O)-O bond; -0.293; -0.335; 5.7
- CC(=O)Oc1cnc(CO)cn1 + ClCl = CC(=O)Oc1cnc(C(O)Cl)cn1 + Cl: chlorination of a saturated carbon; -1.428; -1.381; 23.3
- CC(=O)Oc1cnc(CO)cn1 = CC(=O)Oc1cnc(C=O)cn1 + [H][H]: loss of hydrogen from the alcohol; 0.764; 0.400; -6.8
- CC(=O)Oc1cnc(CO)cn1 + C = CC + O=COc1cnc(CO)cn1: exchange of groups with methane; 0.474; 0.465; -7.9
- CNS(=O)(=O)CSC + OO = CNS(=O)(=O)CS(C)=O + O: oxidation of the sulfur atom with hydrogen peroxide; -2.176; -2.105; 35.6
- CNS(=O)(=O)CSC + ClCl = CNS(=O)(=O)C(Cl)SC + Cl: chlorination of a saturated carbon; -1.027; -0.996; 16.8
- CNS(=O)(=O)CSC + ClCl = CNS(=O)(=O)CSCCl + Cl: chlorination of a saturated carbon; -1.166; -1.128; 19.1
- CSc1c[nH]c(C#N)n1 + ClCl = N#Cc1nc(SCCl)c[nH]1 + Cl: chlorination of a saturated carbon; -1.177; -1.142; 19.3
- CSc1c[nH]c(C#N)n1 + OO = CS(=O)c1c[nH]c(C#N)n1 + O: oxidation of the sulfur atom with hydrogen peroxide; -2.159; -2.091; 35.3
- CSc1c[nH]c(C#N)n1 + C = C#N + CSc1c[nH]c(C)n1: exchange of groups with methane; 0.119; 0.065; -1.1
- CSc1c[nH]c(C#N)n1 + O = CSc1c[nH]c(C(N)=O)n1: addition of water to the C≡N bond; -1.201; -0.714; 12.1
- CSc1c[nH]c(C#N)n1 + ClCl = CSc1nc(C#N)[nH]c1Cl + Cl: chlorination of the aromatic ring; -1.097; -1.079; 18.2
- CSc1c[nH]c(C#N)n1 + O[N+](=O)[O-] = CSc1nc(C#N)[nH]c1[N+](=O)[O-] + O: nitration of the aromatic ring with nitric acid; -1.169; -1.094; 18.5
- C#CN1CCOC(S)C1 + ClCl = C#CN1CC(S)OC(Cl)C1 + Cl: chlorination of a saturated carbon; -1.359; -1.333; 22.5
- C#CN1CCOC(S)C1 + ClCl = C#CN1CCOC(S)C1Cl + Cl: chlorination of a saturated carbon; -1.385; -1.344; 22.7
- C#CN1CCOC(S)C1 + [H][H] = C=CN1CCOC(S)C1: hydrogenation of the C#C bond to C=C; -2.081; -1.659; 28.0
- OC1CCCCC1O = O=C1CCCCC1O + [H][H]: loss of hydrogen from the alcohol; 0.637; 0.256; -4.3
- OC1CCCCC1O = OC1=CCCCC1 + O: loss of water; 0.358; -0.143; 2.4
- OC1CCCCC1O + ClCl = OC1CCC(Cl)CC1O + Cl: chlorination of a saturated carbon; -1.373; -1.340; 22.7
- OC1CCCCC1O = OC1C=CCCC1 + O: loss of water; 0.568; 0.060; -1.0
- OC1CCCCC1O + ClCl = OC1CCCC(Cl)C1O + Cl: chlorination of a saturated carbon; -1.421; -1.389; 23.5
- CC1CC(c2ccccc2)CCC1=O + NO = CC1CC(c2ccccc2)CCC1=NO + O: oxime formation; -0.454; -0.371; 6.3
- CC1CC(c2ccccc2)CCC1=O + O[N+](=O)[O-] = CC1CC(c2ccccc2[N+](=O)[O-])CCC1=O + O: nitration of the aromatic ring with nitric acid; -1.202; -1.124; 19.0
- CC1CC(c2ccccc2)CCC1=O + CO = COC1(O)CCC(c2ccccc2)CC1C: addition of methanol to the carbonyl group; -0.429; 0.163; -2.8
- CC1CC(c2ccccc2)CCC1=O + ClCl = CC1CC(c2ccccc2Cl)CCC1=O + Cl: chlorination of the aromatic ring; -1.260; -1.227; 20.7
- CC1CC(c2ccccc2)CCC1=O + C#N = CC1CC(c2ccccc2)CCC1(O)C#N: addition of hydrogen cyanide to the carbonyl group; -0.573; -0.064; 1.1
- CC1CC(c2ccccc2)CCC1=O + O = CC1CC(c2ccccc2)CCC1(O)O: hydration of the carbonyl group; -0.297; 0.227; -3.8
- CC1CC(c2ccccc2)CCC1=O + ClCl = CC1(Cl)CC(c2ccccc2)CCC1=O + Cl: chlorination of a saturated carbon; -1.351; -1.307; 22.1
- CC1CC(c2ccccc2)CCC1=O + O[N+](=O)[O-] = CC1CC(c2cccc([N+](=O)[O-])c2)CCC1=O + O: nitration of the aromatic ring with nitric acid; -1.327; -1.254; 21.2
- C#CCCC(Cl)C1CO1 = C#CCCC=C1CO1 + Cl: loss of hydrogen chloride; 0.995; 0.511; -8.6
- C#CCCC(Cl)C1CO1 + ClCl = C#CCC(Cl)C(Cl)C1CO1 + Cl: chlorination of a saturated carbon; -1.236; -1.201; 20.3
- C#CCCC(Cl)C1CO1 + O = C#CCCC(Cl)C(O)CO: opening of the epoxide with water; -0.998; -0.516; 8.7
- C#CCCC(Cl)C1CO1 + O = C#CCCC(O)C1CO1 + Cl: exchange of chlorine for hydroxyl; 0.151; 0.183; -3.1
- C#CCCC(Cl)C1CO1 + ClCl = C#CCCC(Cl)(Cl)C1CO1 + Cl: chlorination of a saturated carbon; -1.119; -1.081; 18.3
- C#CCCC(Cl)C1CO1 + [H][H] = C=CCCC(Cl)C1CO1: hydrogenation of the C#C bond to C=C; -1.742; -1.360; 23.0
- C#CCCC(Cl)C1CO1 = C#CCC=CC1CO1 + Cl: loss of hydrogen chloride; 0.689; 0.218; -3.7
- C#CCCC(Cl)C1CO1 + C = C#CC + CCC(Cl)C1CO1: exchange of groups with methane; 0.098; 0.036; -0.6